## Electron affinities of radicals (computed, isolated molecules, 298.15 K, machine-learned potential, ±3 kJ/mol)

radical,anion,electron affinity (kJ/mol)
C=CC[N]c1cccc(S)c1,C=CC[N-]c1cccc(S)c1,190.3
Nc1ccc(NC(=O)COC(=O)[C]2SCNC2NCCCO)cn1,Nc1ccc(NC(=O)COC(=O)[C-]2SCNC2NCCCO)cn1,211.8
C=CCNc1cccc([S])c1,C=CCNc1cccc([S-])c1,221.7
Nc1ccc(NC(=O)[CH]OC(=O)C2SCNC2NCCCO)cn1,Nc1ccc(NC(=O)[CH-]OC(=O)C2SCNC2NCCCO)cn1,232.5
[NH]c1ccc(NC(=O)COC(=O)C2SCNC2NCCCO)cn1,[NH-]c1ccc(NC(=O)COC(=O)C2SCNC2NCCCO)cn1,236.5
Nc1ccc(NC(=O)COC(=O)C2SCNC2[N]CCCO)cn1,Nc1ccc(NC(=O)COC(=O)C2SCNC2[N-]CCCO)cn1,262.6
O=C(O)c1cccc([N]C[N+](=O)[O-])c1,O=C(O)c1cccc([N-]C[N+](=O)[O-])c1,266.3
Nc1ccc([N]C(=O)COC(=O)C2SCNC2NCCCO)cn1,Nc1ccc([N-]C(=O)COC(=O)C2SCNC2NCCCO)cn1,280.3
Nc1ccc(NC(=O)COC(=O)C2SCNC2NCCC[O])cn1,Nc1ccc(NC(=O)COC(=O)C2SCNC2NCCC[O-])cn1,303.6
[O]C(=O)c1cccc(NC[N+](=O)[O-])c1,O=C([O-])c1cccc(NC[N+](=O)[O-])c1,365.7